Calculated heats of reaction (gas phase, 298.15 K, ±3 kJ/mol)

reaction: ΔH (kJ/mol)
O=[N+]([O-])c1cc2cccc(C(O)O)c2[nH]1 = O=Cc1cccc2cc([N+](=O)[O-])[nH]c12 + water, O: 7
O=Cc1cc([N+](=O)[O-])cc2cc[nH]c12 + water, O = O=Cc1cccc2cc[nH]c12 + nitric acid, O[N+](=O)[O-]: 130
O=[N+]([O-])c1cc2cccc(-c3ccc(Cl)cc3)c2[nH]1 + hydrogen chloride, Cl = O=[N+]([O-])c1cc2cccc(-c3ccccc3)c2[nH]1 + chlorine, ClCl: 121